# Geometry and vibrations (calculated, isolated molecules, Å, at the energy minimum)

## C#CCC(=O)C(=O)c1ccc(OC)cc1, C12H10O3

25
C#CCC(=O)C(=O)c1ccc(OC)cc1
C 1.046 -3.616 1.387
H 3.892 -1.452 2.434
C 3.084 -2.074 2.139
C -1.415 0.704 1.058
C -0.485 3.680 -2.548
C -1.539 1.933 0.450
O -1.096 3.403 -1.299
C -0.061 -0.079 -0.776
H -2.107 2.733 0.902
C 2.175 -2.797 1.821
H 0.468 -3.932 2.256
O -0.992 -1.803 2.276
C -0.544 -1.602 1.162
C -0.675 -0.321 0.450
H 1.380 -4.488 0.831
C 0.140 -2.796 0.485
H 0.599 3.583 -2.483
H -0.745 4.705 -2.784
H 0.309 1.323 -2.346
H 0.506 -0.858 -1.263
H -1.882 0.510 2.013
H -0.866 3.017 -3.326
C -0.918 2.167 -0.784
C -0.175 1.160 -1.397
O -0.099 -3.098 -0.659

Vibrational wavenumbers, cm⁻¹: 22, 31, 60, 73, 111, 126, 133, 224, 239, 256, 280, 301, 320, 362, 396, 421, 483, 497, 525, 565, 606, 635, 649, 666, 677, 726, 797, 816, 829, 864, 903, 966, 973, 979, 999, 1029, 1077, 1132, 1150, 1182, 1200, 1214, 1236, 1297, 1300, 1335, 1340, 1359, 1455, 1456, 1481, 1508, 1517, 1553, 1621, 1654, 1713, 1773, 2180, 3030, 3068, 3101, 3132, 3166, 3201, 3215, 3215, 3230, 3463
Zero-point energy: 118.8 kcal/mol
Entropy at 298.15 K (vibrations below 60 cm^-1 counted as 60): 502.1 J/(mol K)
Rotational constants (GHz): 1.271, 0.298, 0.288

## C=C(C)C(=O)C(=O)C(=O)OC, C7H8O4

19
C=C(C)C(=O)C(=O)C(=O)OC
O -0.899 1.681 -0.671
C 1.982 0.456 -0.495
C -0.631 0.571 -0.293
O 0.495 -1.275 -1.135
C 2.097 1.642 0.116
O -2.847 -0.136 0.186
H -4.752 -0.673 0.564
H 3.070 2.090 0.265
C 0.657 -0.169 -0.659
H 3.047 -0.493 -2.087
H -3.745 -0.474 2.027
C -3.782 -0.852 1.009
O -1.177 -0.892 1.503
C -1.585 -0.260 0.563
H -3.543 -1.912 1.008
H 1.237 2.189 0.469
H 3.160 -1.326 -0.554
H 4.076 0.173 -0.805
C 3.140 -0.338 -1.012

Vibrational wavenumbers, cm⁻¹: 19, 52, 56, 118, 148, 159, 163, 186, 232, 286, 297, 331, 367, 432, 492, 560, 660, 664, 759, 811, 840, 905, 963, 967, 1014, 1049, 1073, 1184, 1187, 1225, 1344, 1394, 1423, 1454, 1481, 1481, 1498, 1500, 1506, 1680, 1716, 1776, 1790, 3051, 3071, 3119, 3144, 3156, 3161, 3193, 3257
Zero-point energy: 89.2 kcal/mol
Entropy at 298.15 K (vibrations below 60 cm^-1 counted as 60): 457.2 J/(mol K)
Rotational constants (GHz): 2.489, 0.626, 0.575

## C=C(C)C(=O)C(=O)CC#N, C7H7NO2

17
C=C(C)C(=O)C(=O)CC#N
H -0.223 3.326 0.825
H 0.190 -3.318 -0.544
O 1.391 0.327 -0.983
C 0.610 0.063 -0.088
C -1.028 2.457 -0.913
C 0.087 -1.297 0.137
C 0.219 1.238 0.817
H 1.731 -2.443 -0.610
O 0.179 1.153 2.018
H -1.259 -0.733 1.675
H 0.494 -2.103 -1.800
H 0.960 2.822 -0.410
C 0.654 -2.358 -0.753
C -0.871 -1.519 1.047
C 0.027 2.565 0.091
N -1.880 2.332 -1.685
H -1.281 -2.511 1.176

Vibrational wavenumbers, cm⁻¹: 32, 39, 69, 118, 167, 196, 254, 305, 321, 349, 399, 418, 519, 570, 582, 659, 700, 830, 895, 948, 964, 972, 1009, 1049, 1074, 1196, 1252, 1298, 1382, 1422, 1449, 1454, 1482, 1499, 1678, 1712, 1780, 2301, 3051, 3080, 3120, 3145, 3149, 3163, 3262
Zero-point energy: 79.1 kcal/mol
Entropy at 298.15 K (vibrations below 60 cm^-1 counted as 60): 426.9 J/(mol K)
Rotational constants (GHz): 1.918, 0.966, 0.857

## C=C(C)C(=O)C(=O)CC(=O)O, C7H8O4

19
C=C(C)C(=O)C(=O)CC(=O)O
H -2.595 2.106 -0.114
H 4.141 0.476 -0.068
H 1.964 -0.916 2.319
O -0.095 -1.497 -0.878
C -1.550 0.333 -0.544
C -0.490 -0.611 -0.142
O 1.934 1.052 -0.057
C 0.147 -0.564 1.252
O -0.503 -0.369 2.250
O 3.713 -0.215 0.454
C 2.405 0.086 0.487
H -2.687 -0.922 -1.853
H -2.927 0.816 -2.103
C -2.194 0.049 -1.866
C -1.848 1.396 0.214
H -1.362 1.579 1.158
C 1.618 -0.912 1.288
H -1.445 0.012 -2.655
H 1.774 -1.901 0.859

Vibrational wavenumbers, cm⁻¹: 30, 41, 49, 73, 129, 169, 200, 256, 308, 316, 381, 420, 465, 496, 576, 605, 623, 657, 666, 718, 829, 912, 917, 959, 968, 1013, 1056, 1073, 1169, 1189, 1254, 1302, 1385, 1409, 1421, 1442, 1454, 1482, 1499, 1680, 1711, 1776, 1809, 3049, 3082, 3118, 3141, 3142, 3161, 3263, 3765
Zero-point energy: 89.5 kcal/mol
Entropy at 298.15 K (vibrations below 60 cm^-1 counted as 60): 450.0 J/(mol K)
Rotational constants (GHz): 1.841, 0.731, 0.674

## C=C(C)C(=O)C(=O)CCO, C7H10O3

20
C=C(C)C(=O)C(=O)CCO
C 0.045 -1.126 -1.566
C 0.494 1.354 1.298
H 1.252 2.997 2.433
O 2.054 -0.087 0.266
O -1.059 -1.194 0.562
H 2.350 2.407 1.170
C -0.926 -2.195 -2.032
C -0.792 1.711 1.407
H -1.586 1.139 0.954
C 1.623 2.111 1.924
H -0.072 -0.217 -2.164
H 2.152 1.484 2.641
H -0.721 -2.445 -3.070
C -0.164 -0.749 -0.126
H -0.790 -3.100 -1.434
C 0.888 0.186 0.481
H 1.084 -1.441 -1.682
H -1.069 2.593 1.969
O -2.269 -1.754 -1.981
H -2.491 -1.675 -1.050

Vibrational wavenumbers, cm⁻¹: 36, 46, 60, 146, 166, 179, 219, 259, 306, 309, 400, 413, 458, 493, 568, 638, 667, 711, 806, 866, 914, 960, 967, 988, 1031, 1060, 1073, 1100, 1178, 1216, 1256, 1364, 1399, 1407, 1422, 1430, 1444, 1453, 1481, 1499, 1512, 1679, 1712, 1752, 3032, 3039, 3050, 3092, 3114, 3119, 3144, 3160, 3258, 3816
Zero-point energy: 101.3 kcal/mol
Entropy at 298.15 K (vibrations below 60 cm^-1 counted as 60): 436.0 J/(mol K)
Rotational constants (GHz): 2.846, 0.732, 0.631

## C=C(C)C(=O)C(=O)SC, C6H8O2S

17
C=C(C)C(=O)C(=O)SC
C 2.897 -2.196 -0.275
H -1.842 2.515 -1.186
H -2.914 2.375 0.221
C -0.385 0.223 -0.660
H 3.210 -1.682 0.628
C -1.273 1.008 0.225
C 0.659 -0.762 -0.100
S 1.902 -1.103 -1.300
O -0.440 0.330 -1.869
C -1.121 1.026 1.556
H -2.960 1.176 -1.084
H 2.328 -3.082 -0.010
C -2.310 1.819 -0.492
H 3.764 -2.471 -0.870
H -0.371 0.434 2.054
H -1.769 1.645 2.162
O 0.625 -1.257 1.001

Vibrational wavenumbers, cm⁻¹: 22, 48, 118, 129, 157, 177, 255, 266, 310, 322, 398, 465, 526, 586, 654, 698, 741, 813, 848, 964, 980, 981, 995, 1028, 1074, 1174, 1357, 1366, 1419, 1449, 1469, 1478, 1482, 1498, 1674, 1713, 1724, 3050, 3063, 3119, 3142, 3159, 3162, 3165, 3272
Zero-point energy: 80.8 kcal/mol
Entropy at 298.15 K (vibrations below 60 cm^-1 counted as 60): 423.4 J/(mol K)
Rotational constants (GHz): 3.087, 0.842, 0.680